Molecules in contact (computed, isolated molecules, best geometry found, against the relaxed molecules far apart, machine-learned potential, ±0.1 kcal/mol)

pair                                           energy gained on contact (kcal/mol)  closest contact
O[C@@H](S)[C@@H]1CO1 with hydrogen sulfide, S  3.1                                  O···H 2.22 Å
Oc1cccs1 with fluorobenzene, Fc1ccccc1         4.7                                  H···C 2.38 Å